Calculated conformers (gas phase, atoms numbered as in the SMILES, hydrogens last, ±0.4 kJ/mol)

C=Cc1cc(N[C@@H]2C[C@@H](N(C)C)[C@@H](C=O)C[C@H]2C=O)no1

conformer: shape | ΔE (kJ/mol)
1: C1-C2-C3-C4 -180°; C4-C5-N6-C7 -167°; C5-N6-C7-C8 -81°; C8-C9-N10-C11 -55°; C9-C13-C14-O15 143°; N6 on C7 equatorial; N10 on C9 axial; C14 on C13 equatorial; C18 on C17 equatorial; hydrogen bond N6-H···O19 2.17 Å | 0.0
2: C1-C2-C3-C4 -2°; C4-C5-N6-C7 -167°; C5-N6-C7-C8 -74°; C8-C9-N10-C11 -56°; C9-C13-C14-O15 143°; N6 on C7 equatorial; N10 on C9 axial; C14 on C13 equatorial; C18 on C17 equatorial; hydrogen bond N6-H···O19 2.12 Å | 7.1
3: C1-C2-C3-C4 -2°; C4-C5-N6-C7 -165°; C5-N6-C7-C8 -153°; C8-C9-N10-C11 -57°; C9-C13-C14-O15 143°; N6 on C7 equatorial; N10 on C9 axial; C14 on C13 equatorial; C18 on C17 equatorial | 13.9
4: C1-C2-C3-C4 -180°; C4-C5-N6-C7 -46°; C5-N6-C7-C8 -71°; C8-C9-N10-C11 -63°; C9-C13-C14-O15 -49°; N6 on C7 equatorial; N10 on C9 axial; C14 on C13 equatorial; C18 on C17 equatorial | 15.4
5: C1-C2-C3-C4 -180°; C4-C5-N6-C7 -167°; C5-N6-C7-C8 58°; C8-C9-N10-C11 -73°; C9-C13-C14-O15 131°; N6 on C7 equatorial; N10 on C9 axial; C14 on C13 equatorial; C18 on C17 equatorial | 22.6

C=Cc1cc(N[C@@H]2C[C@H](N(C)C)[C@H](C=O)C[C@@H]2C=O)no1

1: C1-C2-C3-C4 -179°; C4-C5-N6-C7 169°; C5-N6-C7-C8 -72°; C8-C9-N10-C11 52°; C9-C13-C14-O15 -133°; N6 on C7 equatorial; N10 on C9 equatorial; C14 on C13 axial; C18 on C17 axial; hydrogen bond N6-H···O19 2.11 Å | 0.0
2: C1-C2-C3-C4 180°; C4-C5-N6-C7 169°; C5-N6-C7-C8 -69°; C8-C9-N10-C11 174°; C9-C13-C14-O15 -110°; hydrogen bond N6-H···O15 2.03 Å | 17.6
3: C1-C2-C3-C4 -180°; C4-C5-N6-C7 44°; C5-N6-C7-C8 -180°; C8-C9-N10-C11 176°; C9-C13-C14-O15 134°; N6 on C7 equatorial; N10 on C9 equatorial; C14 on C13 axial; C18 on C17 axial | 23.9
4: C1-C2-C3-C4 178°; C4-C5-N6-C7 170°; C5-N6-C7-C8 -154°; C8-C9-N10-C11 50°; C9-C13-C14-O15 -89°; N6 on C7 equatorial; N10 on C9 equatorial; C14 on C13 axial; C18 on C17 axial | 24.9
5: C1-C2-C3-C4 -1°; C4-C5-N6-C7 167°; C5-N6-C7-C8 -157°; C8-C9-N10-C11 -168°; C9-C13-C14-O15 -8°; N6 on C7 equatorial; N10 on C9 equatorial; C14 on C13 axial; C18 on C17 axial | 28.0